# Bond dissociation enthalpies, computed (gas phase, 298.15 K, some bonds left out, ±0.02 eV)

## COC(=O)C(N)C(=O)O

bond	radicals formed	bond dissociation enthalpy (eV)
C-C	COC(=O)[CH]N + O=[C]O	3.089
C-C	CO[C]=O + N[CH]C(=O)O	3.101
C-H	COC(=O)[C](N)C(=O)O + hydrogen atom, [H]	3.301
C-N	COC(=O)[CH]C(=O)O + amino radical, [NH2]	3.427
C-O	methyl radical, [CH3] + NC(C([O])=O)C(=O)O	3.883
C-H	[CH2]OC(=O)C(N)C(=O)O + hydrogen atom, [H]	4.350
C-O	methoxy radical, C[O] + NC([C]=O)C(=O)O	4.372
N-H	COC(=O)C([NH])C(=O)O + hydrogen atom, [H]	4.492
C-O	COC(=O)C(N)[C]=O + hydroxyl radical, [OH]	4.737

## COC(CP(C)C)OC

bond	radicals formed	bond dissociation enthalpy (eV)
C-P	[CH2]C(OC)OC + C[P]C	3.219
C-P	COC(C[P]C)OC + methyl radical, [CH3]	3.245
C-O	methyl radical, [CH3] + COC([O])CP(C)C	3.577
C-C	CO[CH]OC + [CH2]P(C)C	3.637
C-O	methoxy radical, C[O] + CO[CH]CP(C)C	3.810
C-H	CO[C](CP(C)C)OC + hydrogen atom, [H]	4.132
C-H	[CH2]OC(CP(C)C)OC + hydrogen atom, [H]	4.169
C-H	COC([CH]P(C)C)OC + hydrogen atom, [H]	4.171
C-H	[CH2]P(C)CC(OC)OC + hydrogen atom, [H]	4.248

## Nc1ocnc1C(=O)O

bond	radicals formed	bond dissociation enthalpy (eV)
N-H	[NH]c1ocnc1C(=O)O + hydrogen atom, [H]	3.812
C-O	Nc1ocnc1[C]=O + hydroxyl radical, [OH]	4.795
O-H	Nc1ocnc1C([O])=O + hydrogen atom, [H]	4.853
C-C	Nc1[c]nco1 + O=[C]O	5.183
C-H	Nc1o[c]nc1C(=O)O + hydrogen atom, [H]	5.203
C-N	amino radical, [NH2] + O=C(O)c1[c]ocn1	5.264

## CC(=O)NC1=NOCC1

bond	radicals formed	bond dissociation enthalpy (eV)
C-N	acetyl radical, C[C]=O + [NH]C1=NOCC1	3.363
C-H	CC(=O)NC1=NOC[CH]1 + hydrogen atom, [H]	3.612
C-C	methyl radical, [CH3] + O=[C]NC1=NOCC1	3.881
N-H	CC(=O)[N]C1=NOCC1 + hydrogen atom, [H]	4.018
C-H	CC(=O)NC1=NO[CH]C1 + hydrogen atom, [H]	4.034
C-H	[CH2]C(=O)NC1=NOCC1 + hydrogen atom, [H]	4.253
C-N	CC([NH])=O + [C]1=NOCC1	4.903

## CSC=CP

bond	radicals formed	bond dissociation enthalpy (eV)
C-S	methyl radical, [CH3] + PC=C[S]	2.878
P-H	CSC=C[PH] + hydrogen atom, [H]	3.237
C-P	[CH]=CSC + [PH2]	3.606
C-S	C[S] + [CH]=CP	3.661
C-H	[CH2]SC=CP + hydrogen atom, [H]	4.094
C-H	CS[C]=CP + hydrogen atom, [H]	4.481
C-H	CSC=[C]P + hydrogen atom, [H]	4.495

## CCC(N)CC(=O)OC

bond	radicals formed	bond dissociation enthalpy (eV)
C-C	CC[CH]N + [CH2]C(=O)OC	3.512
C-C	ethyl radical, [CH2]C + COC(=O)C[CH]N	3.561
C-N	CC[CH]CC(=O)OC + amino radical, [NH2]	3.793
C-O	CCC(N)CC([O])=O + methyl radical, [CH3]	3.825
C-C	methyl radical, [CH3] + [CH2]C(N)CC(=O)OC	3.904
C-H	CC[C](N)CC(=O)OC + hydrogen atom, [H]	3.964
C-C	[CH2]C(N)CC + CO[C]=O	4.142
C-H	CCC(N)[CH]C(=O)OC + hydrogen atom, [H]	4.164
C-H	C[CH]C(N)CC(=O)OC + hydrogen atom, [H]	4.301
C-H	[CH2]OC(=O)CC(N)CC + hydrogen atom, [H]	4.311
C-O	CCC(N)C[C]=O + methoxy radical, C[O]	4.368
C-H	[CH2]CC(N)CC(=O)OC + hydrogen atom, [H]	4.370
N-H	CCC([NH])CC(=O)OC + hydrogen atom, [H]	4.381

## CCCOC(=O)CCl

bond	radicals formed	bond dissociation enthalpy (eV)
C-Cl	[CH2]C(=O)OCCC + chlorine atom, [Cl]	3.315
C-C	CCCO[C]=O + [CH2]Cl	3.784
C-C	ethyl radical, [CH2]C + [CH2]OC(=O)CCl	3.890
C-O	[CH2]CC + [O]C(=O)CCl	3.929
C-C	methyl radical, [CH3] + [CH2]COC(=O)CCl	3.934
C-H	CCCOC(=O)[CH]Cl + hydrogen atom, [H]	3.967
C-O	CCC[O] + O=[C]CCl	4.269
C-H	CC[CH]OC(=O)CCl + hydrogen atom, [H]	4.271
C-H	C[CH]COC(=O)CCl + hydrogen atom, [H]	4.306
C-H	[CH2]CCOC(=O)CCl + hydrogen atom, [H]	4.413

## C1CNCCSC1

bond	radicals formed	bond dissociation enthalpy (eV)
C-H	[CH]1CSCCCN1 + hydrogen atom, [H]	3.779
C-H	[CH]1CNCCCS1 + hydrogen atom, [H]	3.888
C-H	[CH]1CCNCCS1 + hydrogen atom, [H]	3.901
C-H	[CH]1CCSCCN1 + hydrogen atom, [H]	3.966
N-H	C1C[N]CCSC1 + hydrogen atom, [H]	4.047
C-H	[CH]1CNCCSC1 + hydrogen atom, [H]	4.139